Bond dissociation enthalpy by substituent (computed, isolated molecules, 298.15 K, ±0.5 kcal/mol)

substituent	molecule	product	bond dissociation enthalpy (kcal/mol)
methylthio	CSCSCC(C)C	CSCS[CH]C(C)C + [H]	94.1
nitro	CC(C)CSC[N+](=O)[O-]	CC(C)[CH]SC[N+](=O)[O-] + [H]	95.3
aminomethyl	CC(C)CSCCN	CC(C)[CH]SCCN + [H]	92.8
acetyl	CC(=O)CSCC(C)C	CC(=O)CS[CH]C(C)C + [H]	94.3
phenyl	CC(C)CSCc1ccccc1	CC(C)[CH]SCc1ccccc1 + [H]	94.1
isopropenyl	C=C(C)CSCC(C)C	C=C(C)CS[CH]C(C)C + [H]	93.7
isopropyl	CC(C)CSCC(C)C	CC(C)[CH]SCC(C)C + [H]	92.8
chloro	CC(C)CSCCl	CC(C)[CH]SCCl + [H]	94.5

substituent	molecule	product	bond dissociation enthalpy (kcal/mol)
methoxycarbonyl	COC(=O)CC(C)CO	COC(=O)C[CH]CO + [CH3]	88.8
hydroxy	CC(CO)CO	[CH3] + OC[CH]CO	90.5
tert-butyl	CC(CO)CC(C)(C)C	[CH3] + CC(C)(C)C[CH]CO	86.2
cyano	CC(CO)CC#N	[CH3] + N#CC[CH]CO	91.7
methylsulfonyl	CC(CO)CS(C)(=O)=O	[CH3] + CS(=O)(=O)C[CH]CO	87.4
cyclopropyl	CC(CO)CC1CC1	[CH3] + OC[CH]CC1CC1	88.8
carbamoyl	CC(CO)CC(N)=O	[CH3] + NC(=O)C[CH]CO	88.6
hydroxymethyl	CC(CO)CCO	[CH3] + OC[CH]CCO	88.0

substituent	molecule	product	bond dissociation enthalpy (kcal/mol)
isopropyl	CC(=O)NCC(C)C(C)C	CC(=O)N[CH]C(C)C(C)C + [H]	93.3
dimethoxyphosphoryl	COP(=O)(OC)C(C)CNC(C)=O	COP(=O)(OC)C(C)[CH]NC(C)=O + [H]	91.3
hydroperoxy	CC(=O)NCC(C)OO	CC(=O)N[CH]C(C)OO + [H]	97.7
tert-butyl	CC(=O)NCC(C)C(C)(C)C	CC(=O)N[CH]C(C)C(C)(C)C + [H]	92.3
cyano	CC(=O)NCC(C)C#N	CC(=O)N[CH]C(C)C#N + [H]	95.3
carboxy	CC(=O)NCC(C)C(=O)O	CC(=O)N[CH]C(C)C(=O)O + [H]	94.3
mercapto	CC(=O)NCC(C)S	CC(=O)N[CH]C(C)S + [H]	92.6
methylthio	CSC(C)CNC(C)=O	CSC(C)[CH]NC(C)=O + [H]	91.7